Computed vibrations of CP(C)c1ccccc1N(CCO)c1nccc2c1S[C@@H](F)C2, C17H20FN2OPS (isolated molecules, harmonic)

Frequencies (harmonic, cm-1): 21, 37, 49, 58, 69, 73, 90, 99, 107, 131, 159, 174, 194, 209, 218, 228, 239, 259, 281, 296, 301, 343, 358, 367, 383, 420, 451, 471, 493, 512, 520, 524, 533, 548, 591, 611, 638, 656, 681, 700, 725, 747, 758, 770, 780, 795, 809, 827, 848, 872, 879, 888, 893, 916, 948, 967, 969, 971, 1000, 1002, 1020, 1043, 1059, 1066, 1086, 1118, 1128, 1135, 1148, 1171, 1178, 1203, 1244, 1249, 1265, 1276, 1282, 1291, 1298, 1308, 1312, 1327, 1349, 1355, 1373, 1393, 1414, 1456, 1460, 1462, 1466, 1473, 1477, 1479, 1483, 1492, 1501, 1508, 1526, 1603, 1606, 1629, 1637, 3002, 3025, 3027, 3034, 3044, 3058, 3112, 3112, 3117, 3118, 3121, 3126, 3135, 3178, 3182, 3185, 3195, 3206, 3209, 3619
Zero-point energy: 215.3 kcal/mol
Entropy at 298.15 K (vibrations below 60 cm^-1 counted as 60): 652.0 J/(mol K)
Rotational constants (GHz): 0.304, 0.219, 0.186